## Enthalpies of isomers, calculated (isolated molecules, 298.15 K)

### C13H23NO4S (±1.2 kJ/mol)

isomer	relative enthalpy (kJ/mol)
O=S(=O)(N[C@H]1OC[C@H]2CCC[C@@H]21)[C@@H]1CC[C@@H]1CCO	49.1
O=S(=O)(N[C@H]1OC[C@H]2CCC[C@@H]21)[C@@H]1CC[C@H]1CCO	29.5
O=S(=O)(N[C@H]1OC[C@H]2CCC[C@H]21)[C@H]1CC[C@H]1CCO	11.6
O=S(=O)(N[C@H]1OC[C@H]2CCC[C@H]21)[C@@H]1CC[C@@H]1CCO	0.0

### C10H17NO (±0.9 kJ/mol)

isomer	relative enthalpy (kJ/mol)
C=CCC/N=C(/CC1CC1)OC	20.0
C=CCC/N=C(\CC1CC1)OC	0.0

### C7H10O2S (±0.8 kJ/mol)

isomer	relative enthalpy (kJ/mol)
C=C/C=C(/CO)C(=O)SC	13.8
C=C/C=C(\CO)C(=O)SC	0.0

### C14H18O (±1 kJ/mol)

isomer	relative enthalpy (kJ/mol)
C=C(CO/C=C\CC)Cc1ccccc1	2.1
C=C(CO/C=C/CC)Cc1ccccc1	0.0

### C10H8F3NO2 (±1.1 kJ/mol)

isomer	relative enthalpy (kJ/mol)
NC(=O)c1cccc(/C=C/OC(F)(F)F)c1	2.2
NC(=O)c1cccc(/C=C\OC(F)(F)F)c1	0.0

### C8H11N (±0.8 kJ/mol)

isomer	relative enthalpy (kJ/mol)
C=C(/C=C\CC#N)CC	13.6
C=C(/C=C/CC#N)CC	0.0

### C10H11NO2 (±1 kJ/mol)

isomer	relative enthalpy (kJ/mol)
C=CC[C@H]1NC(=O)[C@@H]1c1ccco1	1.0
C=CC[C@H]1NC(=O)[C@H]1c1ccco1	0.0

### C9H8N2O (±2 kJ/mol)

isomer	relative enthalpy (kJ/mol)
C#Cc1cncc(NC(C)=O)c1	169.7
COc1cc2ccccc2nn1	150.3
c1ccc(Oc2cnc[nH]2)cc1	98.1
Nc1nc(-c2ccccc2)co1	38.3
N#CCc1ccc(C(N)=O)cc1	0.0